Computed bonds broken and formed (isolated molecules, 298.15 K, bond dissociation enthalpies in kJ/mol, from a machine-learned potential, ±1.8 kJ/mol)

Cc1cnns1 + N (ammonia) → CN (methylamine) + c1csnn1: ΔH 58.1 kJ/mol
  broken: C-C in Cc1cnns1 459.7, N-H in N (ammonia) 448.6
  formed: C-N in CN (methylamine) 352.4, C-H in c1csnn1 497.8